Conformers, calculated (isolated molecules, atoms numbered as in the SMILES, hydrogens last, from a machine-learned potential, ±0.4 kJ/mol):

C=CCCC#CF

conformer: shape, ΔE (kJ/mol)
1: C1-C2-C3-C4 117°; C2-C3-C4-C5 179°, 0.0
2: C1-C2-C3-C4 120°; C2-C3-C4-C5 63°, 0.0
3: C1-C2-C3-C4 118°; C2-C3-C4-C5 -65°, 0.9
4: C1-C2-C3-C4 -2°; C2-C3-C4-C5 -69°, 2.7

14
C=CCCC#CF conformer 1, 0.0 kJ/mol
C -2.2549 -0.3635 -1.2864
C -1.6240 -0.0239 -0.1638
C -0.2345 -0.4541 0.1843
C 0.7130 0.7461 0.3052
C 2.0704 0.3438 0.6780
C 3.1676 -0.0309 0.9794
F 4.3489 -0.4117 1.3028
H -3.2573 -0.0205 -1.4972
H -1.7815 -1.0006 -2.0220
H -2.1264 0.6192 0.5519
H 0.1444 -1.1396 -0.5741
H -0.2344 -0.9903 1.1356
H 0.7409 1.2820 -0.6439
H 0.3277 1.4439 1.0503

14
C=CCCC#CF conformer 2, 0.0 kJ/mol
C -0.4186 -0.5265 2.3248
C -0.5023 -0.4761 0.9964
C -0.4869 0.7913 0.2025
C 0.6851 0.8522 -0.7868
C 0.6172 -0.2006 -1.8035
C 0.5268 -1.0708 -2.6220
F 0.4458 -1.9962 -3.5065
H -0.4277 -1.4680 2.8544
H -0.3426 0.3765 2.9169
H -0.5751 -1.3983 0.4309
H -1.4176 0.8863 -0.3608
H -0.4213 1.6451 0.8779
H 1.6249 0.7621 -0.2411
H 0.6923 1.8227 -1.2831

14
C=CCCC#CF conformer 3, 0.9 kJ/mol
C -1.2625 -1.6824 0.3923
C -0.0142 -1.3511 0.0694
C 0.3512 -0.3627 -0.9912
C 1.1108 0.8471 -0.4288
C 0.2881 1.6493 0.4783
C -0.4267 2.2741 1.2086
F -1.1775 2.9536 1.9960
H -1.4715 -2.3991 1.1728
H -2.1079 -1.2407 -0.1186
H 0.8111 -1.8064 0.6076
H -0.5482 -0.0198 -1.5034
H 0.9917 -0.8424 -1.7346
H 2.0007 0.5049 0.1020
H 1.4549 1.4757 -1.2503

14
C=CCCC#CF conformer 4, 2.7 kJ/mol
C -1.1203 0.9174 -1.1783
C -0.0496 0.1977 -1.5086
C 0.6322 -0.8256 -0.6508
C 0.0489 -1.0065 0.7492
C 0.2748 0.1488 1.6216
C 0.4905 1.0983 2.3192
F 0.7102 2.1183 3.0655
H -1.5934 0.8365 -0.2099
H -1.5460 1.6240 -1.8754
H 0.3874 0.3395 -2.4909
H 1.6911 -0.5709 -0.5664
H 0.5946 -1.7884 -1.1670
H -1.0216 -1.2053 0.6809
H 0.5014 -1.8838 1.2110

C=CCCC#COC(F)(F)F

1: C1-C2-C3-C4 115°; C2-C3-C4-C5 -64°; C6-O7-C8-F9 61°, 0.0
2: C1-C2-C3-C4 117°; C2-C3-C4-C5 177°; C6-O7-C8-F9 180°, 0.3
3: C1-C2-C3-C4 118°; C2-C3-C4-C5 177°; C6-O7-C8-F9 60°, 0.4
4: C1-C2-C3-C4 118°; C2-C3-C4-C5 179°; C6-O7-C8-F9 -61°, 0.5
5: C1-C2-C3-C4 117°; C2-C3-C4-C5 -180°; C6-O7-C8-F9 -180°, 0.6

18
C=CCCC#COC(F)(F)F conformer 1, 0.0 kJ/mol
C -0.2577 0.7538 -2.0619
C -0.5235 1.5734 -1.0469
C -1.5609 1.3123 -0.0019
C -0.9439 1.1135 1.3913
C -0.0902 -0.0729 1.4389
C 0.5882 -1.0615 1.4083
O 1.3342 -2.1563 1.4350
C 1.9005 -2.4937 0.2327
F 2.7145 -1.5486 -0.2072
F 2.5844 -3.5977 0.4357
F 0.9821 -2.7120 -0.6953
H -0.8068 -0.1693 -2.1937
H 0.5138 0.9819 -2.7826
H 0.0540 2.4857 -0.9363
H -2.2508 2.1567 0.0552
H -2.1400 0.4278 -0.2682
H -0.3609 1.9946 1.6646
H -1.7371 1.0123 2.1323

18
C=CCCC#COC(F)(F)F conformer 2, 0.3 kJ/mol
C 2.6001 2.6404 -1.0303
C 1.4830 1.9718 -1.3103
C 1.0349 0.7365 -0.5963
C -0.2994 0.9596 0.1271
C -0.7966 -0.2561 0.7706
C -1.1704 -1.2790 1.2741
O -1.5689 -2.3814 1.8915
C -2.2610 -3.2662 1.1050
F -2.5676 -4.2894 1.8699
F -3.3709 -2.7284 0.6257
F -1.5315 -3.6851 0.0834
H 3.2723 2.3059 -0.2509
H 2.8733 3.5330 -1.5737
H 0.8323 2.3368 -2.0987
H 1.7909 0.4249 0.1246
H 0.9080 -0.0822 -1.3074
H -0.1812 1.7414 0.8780
H -1.0475 1.3175 -0.5823

18
C=CCCC#COC(F)(F)F conformer 3, 0.4 kJ/mol
C -2.7657 -2.4748 -0.4858
C -1.4754 -2.3022 -0.2044
C -0.7554 -0.9962 -0.3168
C -0.2117 -0.5325 1.0408
C 0.5503 0.7109 0.9280
C 1.1607 1.7331 0.7788
O 1.8118 2.8835 0.6867
C 2.5923 3.0154 -0.4329
F 1.8737 2.9309 -1.5411
F 3.1512 4.2026 -0.3657
F 3.5357 2.0886 -0.4820
H -3.2402 -3.4400 -0.3873
H -3.3776 -1.6510 -0.8296
H -0.8904 -3.1498 0.1382
H -1.4227 -0.2343 -0.7198
H 0.0834 -1.0907 -1.0095
H 0.4210 -1.3113 1.4695
H -1.0410 -0.3822 1.7327

18
C=CCCC#COC(F)(F)F conformer 4, 0.5 kJ/mol
C 1.2740 0.9945 -3.2862
C 1.1806 1.4276 -2.0304
C 0.3475 0.7746 -0.9738
C 1.2126 0.2635 0.1857
C 0.4041 -0.3525 1.2378
C -0.2995 -0.8510 2.0720
O -1.0099 -1.4069 3.0425
C -2.3239 -1.6455 2.7331
F -2.9662 -0.5273 2.4361
F -2.4418 -2.4732 1.7072
F -2.8681 -2.1909 3.7972
H 0.7239 0.1241 -3.6195
H 1.8954 1.4986 -4.0118
H 1.7461 2.3037 -1.7293
H -0.3793 1.4854 -0.5756
H -0.2134 -0.0565 -1.4019
H 1.9352 -0.4602 -0.1927
H 1.7827 1.0918 0.6096

C=CCCC#C[SiH3]

1: C1-C2-C3-C4 120°; C2-C3-C4-C5 64°, 0.0
2: C1-C2-C3-C4 -117°; C2-C3-C4-C5 -179°, 0.3
3: C1-C2-C3-C4 0°; C2-C3-C4-C5 -180°, 1.0
4: C1-C2-C3-C4 117°; C2-C3-C4-C5 -65°, 1.3
5: C1-C2-C3-C4 0°; C2-C3-C4-C5 69°, 2.8

17
C=CCCC#C[SiH3] conformer 1, 0.0 kJ/mol
C -2.0765 -1.7000 -1.6172
C -1.4068 -0.9529 -0.7412
C -0.6818 -1.5030 0.4458
C 0.8198 -1.1786 0.4181
C 1.0787 0.2569 0.4909
C 1.2591 1.4562 0.5581
Si 1.5465 3.2460 0.6531
H -2.1391 -2.7748 -1.5054
H -2.5815 -1.2588 -2.4640
H -1.3588 0.1216 -0.8798
H -1.1049 -1.0886 1.3633
H -0.8071 -2.5856 0.4832
H 1.3165 -1.6688 1.2564
H 1.2620 -1.5752 -0.4971
H 0.5036 3.9554 -0.1078
H 1.5031 3.6838 2.0588
H 2.8671 3.5664 0.0849

17
C=CCCC#C[SiH3] conformer 2, 0.3 kJ/mol
C -2.7431 -0.3379 -2.2931
C -1.9997 -0.9882 -1.3997
C -1.1544 -0.3202 -0.3624
C 0.3341 -0.6391 -0.5625
C 1.1721 -0.0160 0.4570
C 1.8404 0.5186 1.3190
Si 2.8559 1.3095 2.5985
H -2.7837 0.7435 -2.3038
H -3.3312 -0.8653 -3.0299
H -1.9800 -2.0732 -1.4169
H -1.3012 0.7594 -0.3993
H -1.4474 -0.6539 0.6347
H 0.4861 -1.7199 -0.5394
H 0.6496 -0.2960 -1.5488
H 2.1536 2.4893 3.1318
H 3.1056 0.3579 3.6947
H 4.1431 1.7317 2.0201

17
C=CCCC#C[SiH3] conformer 3, 1.0 kJ/mol
C 2.1359 1.9263 -1.7540
C 0.8267 2.0561 -1.5438
C -0.0358 1.1345 -0.7371
C 0.7076 -0.0506 -0.1240
C -0.1898 -0.9075 0.6446
C -0.9632 -1.5996 1.2754
Si -2.1321 -2.6256 2.2103
H 2.7096 1.1090 -1.3402
H 2.6730 2.6457 -2.3545
H 0.3114 2.9004 -1.9882
H -0.8470 0.7603 -1.3658
H -0.5202 1.7023 0.0607
H 1.5058 0.3071 0.5285
H 1.1802 -0.6423 -0.9100
H -2.1950 -3.9743 1.6215
H -1.6961 -2.7291 3.6135
H -3.4708 -2.0127 2.1630

17
C=CCCC#C[SiH3] conformer 4, 1.3 kJ/mol
C 1.1289 2.1448 -0.5989
C -0.1054 1.8183 -0.9754
C -0.4518 0.5949 -1.7617
C -1.3628 -0.3657 -0.9808
C -0.7010 -0.9278 0.1921
C -0.1193 -1.3845 1.1554
Si 0.7482 -2.0661 2.5957
H 1.9754 1.5230 -0.8588
H 1.3242 3.0368 -0.0219
H -0.9344 2.4578 -0.6890
H 0.4590 0.0716 -2.0536
H -0.9768 0.8795 -2.6760
H -2.2666 0.1591 -0.6649
H -1.6800 -1.1806 -1.6327
H 0.4867 -3.5124 2.6955
H 0.2776 -1.4026 3.8238
H 2.1978 -1.8462 2.4511

C=CCCC#C[Si](C)(C)C

1: C1-C2-C3-C4 -121°; C2-C3-C4-C5 -62°, 0.0
2: C1-C2-C3-C4 117°; C2-C3-C4-C5 178°, 0.7
3: C1-C2-C3-C4 0°; C2-C3-C4-C5 -180°, 1.4
4: C1-C2-C3-C4 116°; C2-C3-C4-C5 -64°, 1.4
5: C1-C2-C3-C4 0°; C2-C3-C4-C5 -69°, 3.0